# Computed geometry (gas phase, Å, at the energy minimum)

15
C5H7F2N
C 0.7752 2.0773 -0.9496
H -1.5783 0.0785 0.4735
H 0.8751 -2.7666 0.4836
F -1.0068 -2.3647 0.9696
H -0.1747 0.7707 1.2698
F 0.7129 -1.5290 2.0267
C 0.2701 -1.9195 0.8015
H -1.1919 2.3701 -0.3392
C -0.5523 0.4069 0.3155
H -0.0609 -1.1313 -1.1238
C 0.2961 -0.7636 -0.1600
H 1.3353 -0.4583 -0.2895
N 1.8510 2.4587 -1.1324
H -0.9830 1.2177 -1.6483
C -0.5679 1.5528 -0.6974
SMILES: N#CCCCC(F)F

24
C9H8N2O5
H -1.0565 4.0314 0.5631
H -1.0197 -1.6039 2.4390
N -0.2233 -2.6221 0.7694
C 0.8297 1.3570 -0.2825
N -1.9869 -3.4797 2.0292
O 1.5270 -2.5343 -1.1593
H -1.4273 1.4008 -2.7925
H 0.5063 0.1197 -2.0290
O 0.6366 -1.5294 0.6861
C -0.9929 -2.4405 1.7565
C 0.1808 0.9712 -1.4498
O -2.0273 -4.4670 1.3257
C 1.4828 -1.6243 -0.3970
C 2.3926 -0.4090 -0.4442
H -2.2319 3.3625 -1.5180
O -2.7104 -3.2314 2.9874
C -1.3760 2.8024 -1.1719
H 0.9082 2.7340 1.3464
H 3.3270 -0.6904 0.0383
C 0.3825 2.4595 0.4435
C -0.9240 1.7040 -1.8857
H 2.5968 -0.2025 -1.4954
C -0.7148 3.1768 -0.0031
O 1.9204 0.7153 0.2439
SMILES: O=C(COc1ccccc1)O/N=C/[N+](=O)[O-]

24
C9H8N2O5
C -1.9604 -0.2085 -2.2122
H 3.7454 -1.8238 -0.3303
H -0.1906 2.1158 -0.4966
C -1.1940 0.4154 0.3879
N 2.8711 -0.2800 0.6691
C -0.7968 1.2369 -0.6609
C 2.8471 -1.4073 0.0948
C 0.0664 1.6374 1.9738
H 0.1323 1.7091 3.0580
H -2.2538 -0.4533 -3.2222
H -0.2340 2.6119 1.5865
O -0.8674 0.6311 1.7030
H -0.8764 1.5531 -2.7750
O 1.1533 -2.1918 -1.2106
C -1.9659 -0.7183 0.1456
C -2.3458 -1.0247 -1.1504
O 1.2168 -2.8311 0.8752
H -2.2425 -1.3461 0.9801
O 2.3312 2.1797 1.3722
H -2.9368 -1.9104 -1.3345
O 1.5926 0.0364 1.1354
C 1.4700 1.3640 1.4593
N 1.6264 -2.2102 -0.0875
C -1.1881 0.9146 -1.9606
SMILES: O=C(COc1ccccc1)O/N=C\[N+](=O)[O-]

30
C10H9ClF3N3O2S2
C -0.1119 -2.4860 1.7842
C 0.1840 -0.7091 0.2308
H -0.7244 2.9611 0.4340
H -0.2813 0.4428 -3.2540
S 1.5757 -0.6912 -2.2102
C 2.4859 0.3403 0.1538
H 2.9891 -0.6073 0.3016
C 1.1433 0.1164 -0.6309
N 0.6577 2.6332 -1.1320
C 0.7598 1.4984 -0.9283
O 2.2439 0.8763 1.4241
H 0.1750 -1.0839 -4.0375
H 1.9523 1.7886 1.3389
C -2.0636 0.7021 0.1260
C 0.6222 -1.9522 0.7131
H -0.7785 -1.1186 -2.5426
C -1.0900 -0.3198 0.7186
H -2.6329 1.5834 1.9729
O -1.0493 2.5842 1.2624
F -3.2588 0.0906 -0.0034
H 3.1130 0.9832 -0.4657
H 2.0492 -3.6875 1.1311
F 0.3071 -3.6160 2.3418
N -1.1618 -1.9575 2.3420
F -1.6929 1.0508 -1.1280
C -2.2375 1.9325 1.0241
C 0.0033 -0.5918 -3.0832
Cl -3.4602 3.0096 0.2969
S 1.9760 -2.8710 0.0735
N -1.6945 -0.9018 1.7462
SMILES: CS[C@](C#N)(CO)c1c(C(F)(F)[C@@H](O)Cl)nnc(F)c1S